## Computed tautomeric equilibria (gas phase, 298.15 K, ±0.4 kcal/mol)

tautomer A	tautomer B	ΔH (A to B) (kcal/mol)	ΔG (A to B) (kcal/mol)
COC(=O)CC(=O)F	COC(O)=CC(=O)F	13.5	14.8
COC(=O)CC(=O)F	COC(=O)C=C(O)F	7.3	8.8
CP(C)CC(=O)F	CP(C)C=C(O)F	18.3	18.7
Cc1ccc(CC(=O)F)cc1	Cc1ccc(C=C(O)F)cc1	20.0	20.4
N#CCCC(=O)F	N#CCC=C(O)F	22.9	23.6